# Vibrations, computed (isolated molecules, harmonic)

## O=C(CC1CCC1)C[C@H](O)Cc1ccccc1, C15H20O2

Vibrational wavenumbers, cm⁻¹: 30, 32, 59, 70, 88, 107, 136, 145, 176, 199, 238, 255, 330, 350, 378, 391, 404, 412, 478, 502, 534, 555, 605, 628, 634, 676, 713, 752, 780, 789, 808, 839, 863, 875, 896, 908, 921, 933, 940, 965, 984, 989, 995, 1005, 1018, 1036, 1050, 1069, 1092, 1114, 1122, 1131, 1170, 1177, 1180, 1200, 1207, 1228, 1234, 1251, 1257, 1264, 1269, 1276, 1280, 1299, 1322, 1327, 1351, 1360, 1385, 1396, 1411, 1438, 1455, 1475, 1482, 1484, 1490, 1498, 1517, 1533, 1630, 1653, 1746, 3028, 3037, 3043, 3050, 3053, 3058, 3059, 3067, 3101, 3102, 3108, 3115, 3118, 3132, 3167, 3169, 3184, 3193, 3206, 3766
Zero-point energy: 843.4 kJ/mol
Entropy at 298.15 K (vibrations below 60 cm^-1 counted as 60): 534.7 J/(mol K)
Rotational constants (GHz): 0.506, 0.466, 0.281

## CC/C(=C/c1c[nH]cn1)n1nc(F)nc1C(=O)c1nnns1, C11H9FN8OS

Vibrational wavenumbers, cm⁻¹: 22, 26, 40, 48, 58, 72, 88, 103, 145, 154, 159, 198, 211, 233, 244, 266, 302, 341, 361, 384, 416, 463, 502, 525, 547, 594, 624, 632, 645, 654, 665, 695, 715, 736, 752, 770, 774, 780, 790, 812, 847, 894, 901, 949, 953, 970, 984, 1059, 1074, 1083, 1101, 1105, 1134, 1142, 1175, 1221, 1241, 1249, 1270, 1295, 1327, 1357, 1367, 1392, 1401, 1418, 1444, 1469, 1484, 1505, 1507, 1512, 1540, 1544, 1573, 1586, 1737, 1764, 3043, 3053, 3100, 3123, 3130, 3173, 3262, 3281, 3675
Zero-point energy: 562.0 kJ/mol
Entropy at 298.15 K (vibrations below 60 cm^-1 counted as 60): 597.9 J/(mol K)
Rotational constants (GHz): 0.342, 0.253, 0.187

## CC/C(=C\c1c[nH]cn1)n1nc(F)nc1C(=O)c1nnns1, C11H9FN8OS

Vibrational wavenumbers, cm⁻¹: 19, 29, 36, 45, 53, 67, 77, 103, 127, 161, 170, 191, 203, 220, 239, 262, 297, 324, 354, 384, 425, 461, 495, 535, 541, 579, 645, 652, 656, 661, 668, 704, 712, 741, 747, 759, 767, 783, 786, 814, 849, 888, 908, 936, 948, 964, 985, 1047, 1050, 1070, 1099, 1100, 1129, 1137, 1170, 1236, 1245, 1274, 1301, 1314, 1343, 1352, 1365, 1388, 1401, 1410, 1451, 1465, 1476, 1486, 1507, 1513, 1538, 1542, 1570, 1577, 1711, 1742, 3046, 3074, 3123, 3127, 3141, 3156, 3266, 3276, 3676
Zero-point energy: 561.4 kJ/mol
Entropy at 298.15 K (vibrations below 60 cm^-1 counted as 60): 602.2 J/(mol K)
Rotational constants (GHz): 0.337, 0.229, 0.170

## OB(O)c1nnn(C#Cc2ccc(S)c(OC(F)(F)F)c2)n1, C10H6BF3N4O3S

Vibrational wavenumbers, cm⁻¹: 6, 10, 22, 28, 62, 68, 73, 97, 126, 144, 158, 167, 192, 201, 222, 262, 320, 342, 357, 387, 412, 422, 434, 462, 482, 522, 545, 550, 567, 604, 616, 619, 624, 630, 650, 690, 698, 714, 732, 775, 795, 837, 889, 912, 939, 971, 996, 1008, 1028, 1043, 1081, 1098, 1143, 1171, 1202, 1225, 1240, 1246, 1273, 1276, 1289, 1315, 1327, 1385, 1429, 1461, 1503, 1528, 1545, 1604, 1650, 2335, 2740, 3192, 3215, 3239, 3853, 3872
Zero-point energy: 447.7 kJ/mol
Entropy at 298.15 K (vibrations below 60 cm^-1 counted as 60): 621.8 J/(mol K)
Rotational constants (GHz): 0.556, 0.082, 0.072

## CO[C@H]1C[C@H]2CCCC[C@H]2CS1, C10H18OS

Vibrational wavenumbers, cm⁻¹: 69, 90, 132, 159, 171, 200, 254, 279, 312, 322, 360, 380, 428, 444, 470, 523, 614, 618, 694, 712, 787, 836, 844, 862, 924, 928, 938, 988, 1006, 1018, 1062, 1074, 1074, 1096, 1111, 1129, 1158, 1168, 1183, 1187, 1201, 1232, 1251, 1270, 1285, 1294, 1298, 1310, 1335, 1345, 1367, 1376, 1377, 1389, 1394, 1408, 1416, 1467, 1480, 1485, 1489, 1496, 1499, 1501, 1512, 1516, 2964, 2984, 2997, 3011, 3015, 3020, 3030, 3032, 3033, 3034, 3066, 3073, 3078, 3080, 3084, 3094, 3102, 3148
Zero-point energy: 708.5 kJ/mol
Entropy at 298.15 K (vibrations below 60 cm^-1 counted as 60): 441.8 J/(mol K)
Rotational constants (GHz): 1.534, 0.549, 0.466

## CO[C@H]1C[C@H]2CCCC[C@@H]2CS1, C10H18OS

Vibrational wavenumbers, cm⁻¹: 41, 97, 125, 141, 194, 215, 265, 290, 303, 314, 330, 365, 444, 452, 469, 522, 579, 602, 672, 724, 796, 823, 858, 870, 894, 924, 944, 981, 993, 1045, 1063, 1073, 1096, 1106, 1126, 1136, 1143, 1156, 1182, 1186, 1218, 1242, 1249, 1258, 1286, 1293, 1308, 1318, 1325, 1340, 1354, 1371, 1379, 1384, 1390, 1396, 1413, 1472, 1475, 1489, 1492, 1493, 1496, 1498, 1507, 1521, 2982, 3003, 3006, 3006, 3014, 3017, 3018, 3023, 3037, 3056, 3064, 3064, 3075, 3077, 3080, 3086, 3107, 3148
Zero-point energy: 708.0 kJ/mol
Entropy at 298.15 K (vibrations below 60 cm^-1 counted as 60): 443.0 J/(mol K)
Rotational constants (GHz): 1.822, 0.494, 0.426